## Calculated enthalpies of isomers (isolated molecules, 298.15 K)

### C8H11F3O4S (±0.7 kcal/mol)

isomer: enthalpy above the lowest of these (kcal/mol)
CCO[C@]12OCOC[C@H]1O[C@H](C(F)(F)F)S2: 0.0
C=C[C@H](OC/C=C/OC(F)(F)F)S(C)(=O)=O: 20.3

### C10H16O (±0.2 kcal/mol)

C=CCC(=O)/C=C/CC(C)C: 0.0
C=CCC(=O)/C=C\CC(C)C: 1.9